## Proton affinities, calculated (isolated molecules, 298.15 K, ±0.5 kcal/mol)

### CC(C)(CC=O)C(N)=O

ion formed,atom,proton affinity (kcal/mol)
CC(C)(CC=O)C(N)=[OH+],O,220.0

### COC(CNC(C)=O)=NCCl

ion formed,atom,proton affinity (kcal/mol)
COC(CNC(C)=O)=[NH+]CCl,N,226.4
COC(CNC(C)=[OH+])=NCCl,O,215.1